Conformers (computed, gas phase, atoms numbered as in the SMILES, hydrogens last, ±0.1 kcal/mol)

CNc1nnoc1N(CF)[C@](C=O)(OC1CCSCC1)C(F)F

| conformer | shape | ΔE (kcal/mol) |
| --- | --- | --- |
| 1 | C1-N2-C3-N4 28°; O6-C7-N8-C9 -41°; C7-N8-C9-F10 -77°; C7-N8-C11-C12 -164°; N8-C11-C12-O13 -122°; O14 on C15 equatorial; hydrogen bond N2-H···O14 2.08 Å | 0.00 |
| 2 | C1-N2-C3-N4 -22°; O6-C7-N8-C9 -81°; C7-N8-C9-F10 92°; C7-N8-C11-C12 62°; N8-C11-C12-O13 23°; O14 on C15 equatorial; hydrogen bond N2-H···O13 2.11 Å | 0.32 |
| 3 | C1-N2-C3-N4 -15°; O6-C7-N8-C9 170°; C7-N8-C9-F10 83°; C7-N8-C11-C12 -35°; N8-C11-C12-O13 146°; O14 on C15 equatorial | 2.02 |
| 4 | C1-N2-C3-N4 -63°; O6-C7-N8-C9 34°; C7-N8-C9-F10 -86°; C7-N8-C11-C12 -3°; N8-C11-C12-O13 -141°; O14 on C15 equatorial | 2.51 |
| 5 | C1-N2-C3-N4 -63°; O6-C7-N8-C9 135°; C7-N8-C9-F10 -66°; C7-N8-C11-C12 -134°; N8-C11-C12-O13 -98°; O14 on C15 equatorial | 4.10 |

CNc1nnsc1C#COB(O)O

| conformer | shape | ΔE (kcal/mol) |
| --- | --- | --- |
| 1 | C1-N2-C3-N4 19°; C9-O10-B11-O12 1°; O10-B11-O12-H18 0°; O10-B11-O13-H19 0° | 0.00 |
| 2 | C1-N2-C3-N4 -21°; C9-O10-B11-O12 180°; O10-B11-O12-H18 0°; O10-B11-O13-H19 -1° | 0.17 |
| 3 | C1-N2-C3-N4 -22°; C9-O10-B11-O12 -180°; O10-B11-O12-H18 1°; O10-B11-O13-H19 0° | 0.17 |
| 4 | C1-N2-C3-N4 154°; C9-O10-B11-O12 -1°; O10-B11-O12-H18 0°; O10-B11-O13-H19 0° | 1.22 |
| 5 | C1-N2-C3-N4 -24°; C9-O10-B11-O12 -2°; O10-B11-O12-H18 179°; O10-B11-O13-H19 179° | 3.51 |

CNc1nnsc1C(=O)OCCl

| conformer | shape | ΔE (kcal/mol) |
| --- | --- | --- |
| 1 | C1-N2-C3-N4 -9°; S6-C7-C8-O9 179°; C7-C8-O10-C11 177°; C8-O10-C11-Cl12 -84°; hydrogen bond N2-H···O9 2.14 Å | 0.00 |
| 2 | C1-N2-C3-N4 4°; S6-C7-C8-O9 -180°; C7-C8-O10-C11 179°; C8-O10-C11-Cl12 -179°; hydrogen bond N2-H···O9 2.14 Å | 1.87 |
| 3 | C1-N2-C3-N4 13°; S6-C7-C8-O9 -1°; C7-C8-O10-C11 175°; C8-O10-C11-Cl12 -86° | 2.63 |
| 4 | C1-N2-C3-N4 -148°; S6-C7-C8-O9 -161°; C7-C8-O10-C11 -179°; C8-O10-C11-Cl12 -85° | 5.18 |

CNc1nnsc1N(CS)[C@H](OC[Si](C)(C)C)S(N)(=O)=O

| conformer | shape | ΔE (kcal/mol) |
| --- | --- | --- |
| 1 | C1-N2-C3-N4 -18°; S6-C7-N8-C9 -64°; C7-N8-C9-S10 67°; N8-C9-S10-H28 -102°; C7-N8-C11-O12 -123°; hydrogen bond N2-H···O21 2.07 Å | 0.00 |
| 2 | C1-N2-C3-N4 11°; S6-C7-N8-C9 -25°; C7-N8-C9-S10 -80°; N8-C9-S10-H28 65°; C7-N8-C11-O12 -125°; hydrogen bond N2-H···O20 2.01 Å | 0.67 |
| 3 | C1-N2-C3-N4 12°; S6-C7-N8-C9 -31°; C7-N8-C9-S10 -80°; N8-C9-S10-H28 71°; C7-N8-C11-O12 -116° | 1.14 |
| 4 | C1-N2-C3-N4 14°; S6-C7-N8-C9 110°; C7-N8-C9-S10 -97°; N8-C9-S10-H28 70°; C7-N8-C11-O12 -90°; hydrogen bond N2-H···O12 2.27 Å | 2.06 |
| 5 | C1-N2-C3-N4 -20°; S6-C7-N8-C9 70°; C7-N8-C9-S10 -77°; N8-C9-S10-H28 77°; C7-N8-C11-O12 -127° | 2.99 |

CNc1nocc1Cl

| conformer | shape | ΔE (kcal/mol) |
| --- | --- | --- |
| 1 | C1-N2-C3-N4 15° | 0.00 |
| 2 | C1-N2-C3-N4 -127° | 2.77 |

CNc1nonc1C(C)=O

| conformer | shape | ΔE (kcal/mol) |
| --- | --- | --- |
| 1 | C1-N2-C3-N4 -11°; N6-C7-C8-C9 -4°; hydrogen bond N2-H···O10 2.22 Å | 0.00 |
| 2 | C1-N2-C3-N4 131°; N6-C7-C8-C9 -7° | 5.92 |